Vibrations (computed, gas phase, harmonic)

N[C@@H]1CCCC[C@@H]2C[C@@H](OC(F)(F)F)O[C@@H]2C1, C11H18F3NO2

Harmonic vibrations (cm^-1): 18, 27, 51, 109, 135, 161, 178, 208, 224, 237, 268, 292, 314, 334, 354, 400, 417, 438, 450, 474, 489, 534, 561, 592, 633, 662, 709, 754, 794, 800, 822, 853, 856, 883, 911, 941, 952, 975, 994, 1020, 1023, 1034, 1036, 1073, 1088, 1115, 1135, 1140, 1150, 1161, 1165, 1193, 1209, 1225, 1244, 1260, 1268, 1276, 1290, 1303, 1314, 1323, 1341, 1345, 1360, 1371, 1386, 1389, 1399, 1407, 1411, 1412, 1426, 1438, 1481, 1487, 1493, 1495, 1510, 1514, 1656, 2941, 3023, 3026, 3033, 3035, 3041, 3042, 3057, 3062, 3064, 3069, 3080, 3082, 3091, 3137, 3139, 3498, 3585
Zero-point energy: 778.6 kJ/mol
Entropy at 298.15 K (vibrations below 60 cm^-1 counted as 60): 517.1 J/(mol K)
Rotational constants (GHz): 0.869, 0.248, 0.225

N[C@@H]1CCCC[C@@H]2C[C@H](O[C@H]3CCC[C@@H]4CCNC[C@H]43)C[C@@H]2C1, C20H36N2O

Harmonic vibrations (cm^-1): 4, 27, 40, 54, 87, 99, 132, 142, 160, 194, 200, 208, 231, 232, 253, 276, 285, 306, 325, 348, 353, 366, 371, 382, 408, 422, 452, 464, 477, 485, 509, 515, 534, 574, 580, 610, 628, 721, 739, 776, 791, 812, 830, 847, 860, 861, 865, 876, 884, 902, 906, 919, 923, 931, 954, 972, 983, 985, 1006, 1016, 1031, 1033, 1041, 1047, 1063, 1067, 1078, 1083, 1099, 1103, 1119, 1125, 1129, 1132, 1144, 1146, 1156, 1168, 1175, 1178, 1178, 1196, 1206, 1222, 1224, 1234, 1250, 1266, 1268, 1273, 1278, 1285, 1294, 1296, 1300, 1306, 1325, 1332, 1335, 1341, 1348, 1351, 1361, 1364, 1367, 1370, 1372, 1375, 1378, 1385, 1391, 1399, 1400, 1403, 1405, 1408, 1409, 1421, 1430, 1431, 1480, 1481, 1484, 1487, 1488, 1490, 1491, 1494, 1498, 1502, 1505, 1506, 1512, 1514, 1656, 2933, 2973, 2984, 2988, 2998, 3001, 3006, 3010, 3013, 3015, 3017, 3019, 3021, 3024, 3028, 3030, 3032, 3033, 3034, 3036, 3054, 3057, 3061, 3062, 3064, 3071, 3073, 3076, 3076, 3081, 3083, 3091, 3101, 3488, 3530, 3574
Zero-point energy: 1439.8 kJ/mol
Entropy at 298.15 K (vibrations below 60 cm^-1 counted as 60): 624.7 J/(mol K)
Rotational constants (GHz): 0.575, 0.101, 0.099